Computed geometry and vibrations (isolated molecules, Å, at the energy minimum)

CS[C@]1(CO)C[C@](CN2CCNC2)(P(C)C)CC[C@@H]1S(N)(=O)=O, C14H30N3O3PS2

Harmonic vibrations (cm^-1): 24, 38, 44, 48, 61, 68, 90, 95, 103, 133, 142, 152, 166, 179, 186, 194, 196, 201, 204, 211, 222, 233, 243, 253, 269, 279, 288, 314, 327, 334, 366, 383, 394, 404, 426, 461, 471, 506, 525, 550, 565, 600, 627, 652, 662, 692, 697, 725, 726, 749, 788, 806, 828, 832, 850, 870, 876, 885, 898, 908, 930, 935, 950, 964, 964, 980, 983, 995, 1002, 1012, 1031, 1078, 1084, 1088, 1099, 1116, 1119, 1130, 1142, 1150, 1164, 1170, 1177, 1202, 1224, 1246, 1259, 1263, 1277, 1295, 1305, 1316, 1317, 1337, 1338, 1343, 1352, 1355, 1361, 1368, 1375, 1382, 1391, 1401, 1406, 1418, 1433, 1462, 1466, 1472, 1476, 1482, 1482, 1483, 1492, 1493, 1498, 1504, 1513, 1515, 1523, 1536, 1593, 2937, 2952, 2982, 3029, 3030, 3039, 3047, 3050, 3054, 3056, 3057, 3060, 3068, 3076, 3091, 3095, 3106, 3108, 3112, 3113, 3115, 3118, 3128, 3131, 3141, 3174, 3529, 3538, 3640, 3773
Zero-point energy: 1193.8 kJ/mol
Entropy at 298.15 K (vibrations below 60 cm^-1 counted as 60): 726.6 J/(mol K)
Rotational constants (GHz): 0.250, 0.214, 0.146

53
C14H30N3O3PS2
C -2.962 2.700 1.773
S -1.595 2.529 0.604
C -0.767 0.942 1.006
C -0.696 0.785 2.533
O -0.090 -0.436 2.918
C 0.701 1.067 0.513
C 0.980 0.810 -0.986
C 1.776 -0.494 -1.207
N 1.153 -1.708 -0.682
C 1.088 -2.812 -1.633
C 0.809 -4.028 -0.736
N 1.227 -3.618 0.622
C 1.846 -2.318 0.457
P 2.068 2.116 -1.800
C 3.450 2.283 -0.597
C 1.199 3.685 -1.412
C -0.327 0.800 -1.794
C -1.432 -0.110 -1.237
C -1.340 -0.290 0.281
S -2.872 -0.946 0.906
N -3.025 -2.331 0.023
O -3.965 -0.083 0.585
O -2.668 -1.375 2.265
H -3.632 1.847 1.738
H -3.500 3.579 1.423
H -2.610 2.886 2.783
H -1.684 0.865 2.980
H -0.078 1.597 2.918
H -0.809 -1.076 2.966
H 1.037 2.060 0.817
H 1.272 0.352 1.108
H 2.773 -0.384 -0.762
H 1.929 -0.606 -2.284
H 2.045 -2.940 -2.159
H 0.312 -2.643 -2.379
H 1.376 -4.897 -1.067
H -0.248 -4.290 -0.738
H 0.402 -3.500 1.194
H 1.742 -1.722 1.362
H 2.916 -2.443 0.228
H 3.112 2.435 0.429
H 4.105 1.414 -0.634
H 4.039 3.150 -0.897
H 0.286 3.778 -1.996
H 1.864 4.498 -1.707
H 0.954 3.800 -0.355
H -0.107 0.512 -2.824
H -0.719 1.816 -1.833
H -1.376 -1.099 -1.688
H -2.398 0.328 -1.493
H -0.639 -1.106 0.471
H -3.779 -2.258 -0.645
H -3.141 -3.121 0.643

CS[C@]1(CO)C[C@@](CN2CCNC2)(P(C)C)CC[C@@H]1S(N)(=O)=O, C14H30N3O3PS2

Harmonic vibrations (cm^-1): 36, 43, 50, 70, 92, 98, 99, 112, 130, 132, 149, 157, 172, 183, 198, 201, 210, 219, 238, 243, 248, 250, 261, 264, 273, 295, 304, 319, 328, 362, 380, 392, 407, 426, 430, 466, 479, 492, 523, 530, 540, 598, 642, 654, 660, 684, 690, 718, 730, 738, 800, 811, 824, 836, 846, 854, 869, 891, 906, 922, 927, 938, 949, 960, 966, 979, 981, 992, 1013, 1017, 1033, 1072, 1082, 1087, 1095, 1107, 1122, 1129, 1138, 1149, 1157, 1175, 1183, 1196, 1219, 1247, 1257, 1261, 1271, 1289, 1300, 1313, 1322, 1326, 1334, 1346, 1349, 1355, 1366, 1370, 1376, 1394, 1398, 1404, 1409, 1424, 1426, 1462, 1469, 1471, 1473, 1481, 1484, 1486, 1492, 1496, 1499, 1504, 1513, 1518, 1525, 1538, 1595, 2945, 2947, 2954, 3021, 3025, 3032, 3034, 3041, 3048, 3056, 3058, 3064, 3081, 3098, 3101, 3103, 3106, 3114, 3116, 3117, 3123, 3131, 3132, 3132, 3136, 3142, 3536, 3548, 3649, 3798
Zero-point energy: 1196.7 kJ/mol
Entropy at 298.15 K (vibrations below 60 cm^-1 counted as 60): 706.3 J/(mol K)
Rotational constants (GHz): 0.330, 0.150, 0.129

53
C14H30N3O3PS2
C -1.044 2.287 -1.752
S -0.964 0.549 -2.230
C -1.560 -0.270 -0.700
C -2.995 0.242 -0.427
O -3.714 -0.581 0.473
C -0.722 0.056 0.557
C 0.660 -0.588 0.730
C 1.743 0.021 -0.186
N 1.989 1.453 -0.035
C 2.427 2.061 -1.294
C 3.012 3.403 -0.848
N 3.417 3.187 0.560
C 3.130 1.791 0.829
P 1.261 -0.442 2.510
C 0.543 1.172 3.043
C 0.101 -1.530 3.437
C 0.590 -2.085 0.391
C -0.097 -2.350 -0.946
C -1.519 -1.801 -0.884
S -2.498 -2.438 -2.238
N -2.490 -4.056 -1.918
O -3.853 -2.000 -2.053
O -1.809 -2.237 -3.470
H -0.713 2.837 -2.632
H -0.373 2.510 -0.924
H -2.059 2.597 -1.520
H -2.916 1.221 0.044
H -3.531 0.347 -1.368
H -4.164 -1.232 -0.074
H -1.358 -0.251 1.394
H -0.620 1.138 0.626
H 2.676 -0.541 -0.023
H 1.439 -0.144 -1.218
H 3.209 1.448 -1.766
H 1.602 2.152 -1.995
H 2.269 4.197 -0.909
H 3.867 3.687 -1.459
H 2.827 3.751 1.154
H 2.928 1.626 1.883
H 3.998 1.174 0.549
H 0.847 1.966 2.363
H -0.546 1.145 3.084
H 0.923 1.399 4.039
H 0.188 -1.259 4.489
H -0.942 -1.407 3.138
H 0.384 -2.576 3.342
H 0.024 -2.617 1.158
H 1.597 -2.510 0.389
H -0.132 -3.425 -1.121
H 0.437 -1.898 -1.781
H -2.022 -2.220 -0.007
H -2.022 -4.569 -2.652
H -3.427 -4.391 -1.752

CC/C=C(\O)Cc1ccc(C(F)(F)F)cc1, C12H13F3O

Harmonic vibrations (cm^-1): 5, 15, 28, 41, 53, 103, 131, 183, 207, 236, 266, 323, 330, 369, 396, 408, 411, 417, 424, 505, 577, 584, 589, 610, 646, 658, 744, 771, 777, 811, 834, 856, 871, 878, 948, 956, 977, 991, 1039, 1061, 1090, 1095, 1104, 1126, 1175, 1183, 1198, 1205, 1210, 1236, 1287, 1323, 1330, 1337, 1350, 1358, 1361, 1410, 1417, 1448, 1487, 1500, 1505, 1519, 1563, 1630, 1670, 1745, 3016, 3038, 3038, 3061, 3078, 3118, 3118, 3182, 3182, 3188, 3209, 3211, 3826
Zero-point energy: 599.1 kJ/mol
Entropy at 298.15 K (vibrations below 60 cm^-1 counted as 60): 528.5 J/(mol K)
Rotational constants (GHz): 1.046, 0.220, 0.203

29
C12H13F3O
C 0.298 1.067 -3.782
C 1.296 0.188 -3.028
C 1.094 0.243 -1.544
C 1.884 0.876 -0.672
O 3.024 1.558 -1.006
C 1.681 0.951 0.813
C 0.454 0.243 1.308
C -0.767 0.911 1.389
C -1.909 0.256 1.831
C -1.834 -1.083 2.197
C -3.072 -1.805 2.635
F -3.937 -0.990 3.250
F -3.726 -2.345 1.594
F -2.798 -2.806 3.478
C -0.626 -1.765 2.119
C 0.510 -1.100 1.676
H 0.412 2.112 -3.495
H 0.437 0.988 -4.860
H -0.723 0.770 -3.548
H 2.314 0.477 -3.306
H 1.189 -0.845 -3.363
H 0.217 -0.247 -1.147
H 3.155 1.501 -1.955
H 2.572 0.537 1.291
H 1.646 2.006 1.092
H -0.822 1.954 1.106
H -2.849 0.783 1.900
H -0.571 -2.804 2.412
H 1.452 -1.628 1.617

NC(=O)[C@H]1CCC[C@@H]2CCC[C@H]21, C10H17NO

Harmonic vibrations (cm^-1): 33, 70, 109, 128, 139, 180, 228, 308, 322, 342, 350, 451, 465, 513, 564, 604, 620, 719, 768, 773, 795, 834, 874, 878, 905, 917, 932, 976, 991, 1030, 1050, 1078, 1082, 1091, 1104, 1129, 1144, 1176, 1197, 1222, 1244, 1259, 1276, 1290, 1301, 1318, 1320, 1327, 1331, 1349, 1366, 1378, 1388, 1393, 1415, 1454, 1487, 1490, 1493, 1499, 1501, 1520, 1625, 1753, 2975, 3000, 3014, 3027, 3028, 3040, 3042, 3047, 3064, 3067, 3071, 3084, 3094, 3104, 3113, 3609, 3755
Zero-point energy: 687.9 kJ/mol
Entropy at 298.15 K (vibrations below 60 cm^-1 counted as 60): 441.0 J/(mol K)
Rotational constants (GHz): 1.260, 0.894, 0.641

29
C10H17NO
N -1.387 2.955 -0.427
C -0.349 2.097 -0.233
O 0.555 2.363 0.540
C -0.413 0.818 -1.046
C 0.852 0.630 -1.904
C 2.090 0.217 -1.108
C 1.831 -1.027 -0.258
C 0.642 -0.780 0.650
C 0.127 -1.944 1.490
C -1.316 -1.535 1.870
C -1.704 -0.394 0.896
C -0.600 -0.414 -0.159
H -1.407 3.806 0.104
H -2.155 2.730 -1.028
H -1.271 0.894 -1.721
H 1.054 1.544 -2.466
H 0.627 -0.150 -2.638
H 2.387 1.037 -0.456
H 2.911 0.035 -1.804
H 2.721 -1.279 0.323
H 1.615 -1.885 -0.905
H 0.872 0.063 1.308
H 0.114 -2.848 0.877
H 0.749 -2.148 2.361
H -1.365 -1.190 2.902
H -1.998 -2.379 1.785
H -1.695 0.565 1.418
H -2.699 -0.526 0.470
H -0.788 -1.255 -0.840

COC(=O)c1cc([N+](=O)[O-])oc1C(=O)OC, C8H7NO7

Harmonic vibrations (cm^-1): 24, 46, 57, 73, 91, 106, 130, 143, 154, 176, 202, 224, 281, 306, 316, 327, 349, 391, 518, 552, 591, 624, 662, 754, 777, 800, 805, 823, 846, 881, 974, 992, 1016, 1105, 1115, 1184, 1187, 1206, 1221, 1240, 1268, 1309, 1327, 1398, 1448, 1477, 1486, 1497, 1497, 1505, 1508, 1566, 1606, 1642, 1799, 1802, 3070, 3071, 3154, 3157, 3188, 3192, 3298
Zero-point energy: 415.9 kJ/mol
Entropy at 298.15 K (vibrations below 60 cm^-1 counted as 60): 529.3 J/(mol K)
Rotational constants (GHz): 0.642, 0.405, 0.255

23
C8H7NO7
C -3.518 -0.926 -0.850
O -2.178 -1.241 -0.446
C -1.315 -0.225 -0.577
O -1.606 0.866 -0.990
C 0.044 -0.655 -0.182
C 0.526 -1.998 -0.152
C 1.837 -1.879 0.165
N 2.841 -2.887 0.348
O 2.468 -4.040 0.170
O 3.962 -2.526 0.660
O 2.218 -0.604 0.339
C 1.111 0.144 0.131
C 1.314 1.609 0.274
O 2.335 2.162 -0.034
O 0.238 2.187 0.795
C 0.313 3.618 0.867
H -3.533 -0.629 -1.895
H -4.088 -1.835 -0.698
H -3.911 -0.117 -0.241
H -0.015 -2.904 -0.346
H 1.141 3.918 1.504
H -0.634 3.933 1.287
H 0.452 4.031 -0.128